# Electron affinities of radicals, computed (isolated molecules, 298.15 K, from a machine-learned potential, ±2 kJ/mol)

| radical | anion | electron affinity (kJ/mol) |
| --- | --- | --- |
| CN(C)C1CCC[N]1 | CN(C)C1CCC[N-]1 | 91 |
| C=C(C=CC[NH])S(C)(=O)=O | C=C(C=CC[NH-])S(C)(=O)=O | 144 |
| NC=CCO[O] | NC=CCO[O-] | 157 |
| [NH]C=CCOO | [NH-]C=CCOO | 180 |
| O=C[C]1COc2n[nH]cc2C1 | O=C[C-]1COc2n[nH]cc2C1 | 214 |
| C=CS(=O)(=O)[CH]CCOC | C=CS(=O)(=O)[CH-]CCOC | 216 |
| [CH2]S(=O)(=O)C(=C)C=CCN | C=C(C=CCN)S([CH2-])(=O)=O | 234 |
| CC(C)CNC(=O)[C](CCO)C(F)(F)F | CC(C)CNC(=O)[C-](CCO)C(F)(F)F | 254 |
| O=CC1COC2=N[N]C=C2C1 | O=CC1COc2n[n-]cc2C1 | 270 |
| CC(C)(C)c1ccc2c(c1)[N]C=C2C(=O)O | CC(C)(C)c1ccc2c(C(=O)O)c[n-]c2c1 | 298 |
| CC(C)(C)c1ccc2c(C([O])=O)c[nH]c2c1 | CC(C)(C)c1ccc2c(C(=O)[O-])c[nH]c2c1 | 331 |
| CC(C)C[N]C(=O)C(CCO)C(F)(F)F | CC(C)C[N-]C(=O)C(CCO)C(F)(F)F | 333 |
| [C]#CCOC(=O)CON=O | [C-]#CCOC(=O)CON=O | 346 |